Calculated bond lengths and angles (isolated molecules, atoms numbered as in the SMILES, hydrogens last)

COC(=O)[C@H]1CC[C@@]2(F)CCCC[C@H](N)[C@H]12:

| bond | length (Å) |
| --- | --- |
| C1-O2 | 1.431 |
| O2-C3 | 1.344 |
| C3=O4 | 1.208 |
| C3-C5 | 1.508 |
| C5-C6 | 1.544 |
| C6-C7 | 1.524 |
| C7-C8 | 1.519 |
| C8-F9 | 1.419 |
| C8-C10 | 1.513 |
| C10-C11 | 1.527 |
| C11-C12 | 1.531 |
| C12-C13 | 1.532 |
| C13-C14 | 1.539 |
| C14-N15 | 1.465 |
| C14-C16 | 1.532 |
| C16-C5 | 1.541 |
| C16-C8 | 1.539 |

| angle | value (degrees) |
| --- | --- |
| C1-O2-C3 | 114.6 |
| O2-C3-O4 | 122.7 |
| O2-C3-C5 | 111.0 |
| O4-C3-C5 | 126.2 |
| C3-C5-C6 | 108.8 |
| C3-C5-C16 | 111.7 |
| C6-C5-C16 | 104.8 |
| C5-C6-C7 | 102.9 |
| C6-C7-C8 | 103.3 |
| C7-C8-F9 | 106.3 |
| C7-C8-C10 | 114.7 |
| C7-C8-C16 | 104.8 |
| F9-C8-C10 | 107.8 |
| F9-C8-C16 | 109.1 |

COC(=O)[C@H]1CC[C@@]2(F)CCCC[C@@H](N)[C@H]12:

| bond | length (Å) |
| --- | --- |
| C1-O2 | 1.433 |
| O2-C3 | 1.347 |
| C3=O4 | 1.205 |
| C3-C5 | 1.505 |
| C5-C6 | 1.536 |
| C6-C7 | 1.523 |
| C7-C8 | 1.518 |
| C8-F9 | 1.412 |
| C8-C10 | 1.515 |
| C10-C11 | 1.525 |
| C11-C12 | 1.528 |
| C12-C13 | 1.529 |
| C13-C14 | 1.530 |
| C14-N15 | 1.468 |
| C14-C16 | 1.528 |
| C16-C5 | 1.566 |
| C16-C8 | 1.535 |

| angle | value (degrees) |
| --- | --- |
| C1-O2-C3 | 114.5 |
| O2-C3-O4 | 123.0 |
| O2-C3-C5 | 111.5 |
| O4-C3-C5 | 125.5 |
| C3-C5-C6 | 111.4 |
| C3-C5-C16 | 109.3 |
| C6-C5-C16 | 105.6 |
| C5-C6-C7 | 104.0 |
| C6-C7-C8 | 103.6 |
| C7-C8-F9 | 106.7 |
| C7-C8-C10 | 113.7 |
| C7-C8-C16 | 104.5 |
| F9-C8-C10 | 108.5 |
| F9-C8-C16 | 108.4 |

CS[C@H]1SCc2nsc(B(O)O)c2[C@H]1OC(F)(F)F:

| bond | length (Å) |
| --- | --- |
| C1-S2 | 1.803 |
| S2-C3 | 1.806 |
| C3-S4 | 1.828 |
| S4-C5 | 1.827 |
| C5-C6 | 1.490 |
| C6:N7 | 1.319 |
| N7:S8 | 1.643 |
| S8:C9 | 1.707 |
| C9-B10 | 1.558 |
| B10-O11 | 1.363 |
| B10-O12 | 1.361 |
| C9:C13 | 1.378 |
| C13-C14 | 1.495 |
| C14-O15 | 1.450 |
| O15-C16 | 1.338 |
| C16-F17 | 1.322 |
| C16-F18 | 1.337 |
| C16-F19 | 1.338 |
| C14-C3 | 1.525 |
| C13:C6 | 1.417 |

| angle | value (degrees) |
| --- | --- |
| C1-S2-C3 | 104.0 |
| S2-C3-S4 | 110.6 |
| S2-C3-C14 | 115.6 |
| S4-C3-C14 | 114.6 |
| C3-S4-C5 | 103.2 |
| S4-C5-C6 | 111.5 |
| C5-C6-N7 | 122.5 |
| C5-C6-C13 | 121.4 |
| N7-C6-C13 | 116.1 |
| C6-N7-S8 | 108.8 |
| N7-S8-C9 | 96.6 |
| S8-C9-B10 | 122.2 |
| S8-C9-C13 | 107.1 |
| B10-C9-C13 | 130.7 |

CS[C@H]1SCc2nsc(B(O)O)c2[C@@H]1OC(F)(F)F:

| bond | length (Å) |
| --- | --- |
| C1-S2 | 1.799 |
| S2-C3 | 1.815 |
| C3-S4 | 1.808 |
| S4-C5 | 1.804 |
| C5-C6 | 1.497 |
| C6:N7 | 1.322 |
| N7:S8 | 1.638 |
| S8:C9 | 1.700 |
| C9-B10 | 1.565 |
| B10-O11 | 1.356 |
| B10-O12 | 1.362 |
| C9:C13 | 1.382 |
| C13-C14 | 1.500 |
| C14-O15 | 1.447 |
| O15-C16 | 1.340 |
| C16-F17 | 1.322 |
| C16-F18 | 1.335 |
| C16-F19 | 1.342 |
| C14-C3 | 1.530 |
| C13:C6 | 1.422 |

| angle | value (degrees) |
| --- | --- |
| C1-S2-C3 | 98.8 |
| S2-C3-S4 | 115.1 |
| S2-C3-C14 | 107.0 |
| S4-C3-C14 | 111.8 |
| C3-S4-C5 | 97.4 |
| S4-C5-C6 | 112.2 |
| C5-C6-N7 | 118.7 |
| C5-C6-C13 | 125.4 |
| N7-C6-C13 | 115.9 |
| C6-N7-S8 | 109.0 |
| N7-S8-C9 | 96.8 |
| S8-C9-B10 | 122.9 |
| S8-C9-C13 | 107.3 |
| B10-C9-C13 | 129.7 |

CC(=O)N/C=C/C(=O)CCC(=O)O:

| bond | length (Å) |
| --- | --- |
| C1-C2 | 1.506 |
| C2=O3 | 1.209 |
| C2-N4 | 1.385 |
| N4-C5 | 1.376 |
| C5=C6 | 1.341 |
| C6-C7 | 1.472 |
| C7=O8 | 1.217 |
| C7-C9 | 1.515 |
| C9-C10 | 1.513 |
| C10-C11 | 1.504 |
| C11=O12 | 1.203 |
| C11-O13 | 1.346 |

| angle | value (degrees) |
| --- | --- |
| C1-C2-O3 | 123.6 |
| C1-C2-N4 | 114.4 |
| O3-C2-N4 | 122.0 |
| C2-N4-C5 | 122.7 |
| N4-C5-C6 | 124.3 |
| C5-C6-C7 | 119.9 |
| C6-C7-O8 | 122.9 |
| C6-C7-C9 | 116.0 |
| O8-C7-C9 | 121.1 |
| C7-C9-C10 | 111.8 |
| C9-C10-C11 | 111.2 |
| C10-C11-O12 | 125.4 |
| C10-C11-O13 | 111.9 |
| O12-C11-O13 | 122.7 |

CC(=O)N/C=C\C(=O)CCC(=O)O:

| bond | length (Å) |
| --- | --- |
| C1-C2 | 1.504 |
| C2=O3 | 1.211 |
| C2-N4 | 1.385 |
| N4-C5 | 1.365 |
| C5=C6 | 1.352 |
| C6-C7 | 1.456 |
| C7=O8 | 1.229 |
| C7-C9 | 1.513 |
| C9-C10 | 1.513 |
| C10-C11 | 1.504 |
| C11=O12 | 1.203 |
| C11-O13 | 1.347 |

| angle | value (degrees) |
| --- | --- |
| C1-C2-O3 | 124.0 |
| C1-C2-N4 | 113.9 |
| O3-C2-N4 | 122.0 |
| C2-N4-C5 | 122.1 |
| N4-C5-C6 | 124.0 |
| C5-C6-C7 | 122.9 |
| C6-C7-O8 | 122.9 |
| C6-C7-C9 | 116.7 |
| O8-C7-C9 | 120.4 |
| C7-C9-C10 | 112.1 |
| C9-C10-C11 | 111.3 |
| C10-C11-O12 | 125.4 |
| C10-C11-O13 | 111.8 |
| O12-C11-O13 | 122.7 |